**Bonds broken and formed (calculated, gas phase, 298.15 K, bond dissociation enthalpies in kcal/mol, ±0.4 kcal/mol)**

CCCOC + N -> CCC(N)OC + [H][H]
Broken: C-H in CCCOC 95.3, N-H in N 107.2
Formed: C-N in CCC(N)OC 88.3, H-H in [H][H] 104.1
ΔH = 202.5 - 192.4 = 10.1 kcal/mol

CCCOC(C)=O + BrBr -> CC(=O)OCCCBr + Br
Broken: C-H in CCCOC(C)=O 101.8, Br-Br in BrBr 46.0
Formed: C-Br in CC(=O)OCCCBr 71.6, H-Br in Br 87.2
ΔH = 147.8 - 158.8 = -11.0 kcal/mol